**Electron affinities of radicals, calculated (gas phase, 298.15 K, ±0.4 kcal/mol)**

| radical | anion | electron affinity (kcal/mol) |
| --- | --- | --- |
| [NH]CC(O)CCl | [NH-]CC(O)CCl | 36.1 |
| NCC([O])CCl | NCC([O-])CCl | 60.2 |